Computed isomers of C13H18N6OS (isolated molecules, 298.15 K, ±4 kJ/mol)

{"isomer": "CC(=O)[C@@H](C[C@H](C)c1ncnnc1N(C)C)c1csnn1", "relative_enthalpy_kj_per_mol": 0}
{"isomer": "CN(CCNC[C@@H]1Cc2ncccc2CS1)c1nnno1", "relative_enthalpy_kj_per_mol": 15}
{"isomer": "CC(C)COc1csnc1/N=C(\\c1cnncn1)N(C)C", "relative_enthalpy_kj_per_mol": 18}